## Geometry, calculated (gas phase, Å, at the energy minimum)

39
C15H23N
H 2.61 0.02 2.41
H 1.81 -3.46 2.45
H -1.15 -1.05 0.72
H 0.12 -2.65 -0.49
H 0.71 -3.88 0.61
H -4.03 2.94 -1.50
C 0.95 -2.92 0.16
C 0.89 1.29 -0.85
C -2.61 1.59 -0.62
H 3.12 -2.49 1.74
H 0.24 2.51 0.81
H 2.39 2.44 2.03
H 2.46 -0.75 0.08
C 2.10 -2.45 2.16
C 2.21 1.75 1.21
C -2.01 0.34 -0.67
H 0.92 0.48 2.40
H -1.94 -1.52 -1.74
H -2.32 2.29 0.16
C 1.81 0.39 1.77
C 1.16 2.30 0.26
C -3.35 -0.18 -2.62
H -4.69 1.37 -3.29
H 1.80 1.16 -1.44
C -3.94 1.08 -2.56
H 0.12 1.66 -1.53
H 1.49 3.24 -0.17
H 0.41 -0.75 -1.17
H -3.64 -0.87 -3.40
H 1.85 -3.03 -0.46
H -0.97 0.63 1.17
C 0.46 -0.08 -0.31
C -0.94 -0.06 0.32
N 1.13 -1.93 1.21
C -2.39 -0.54 -1.68
C 1.52 -0.63 0.66
H 3.16 1.64 0.67
H 2.12 -1.84 3.06
C -3.57 1.97 -1.56
SMILES: CN(C)[C@@H]1CCCC[C@@H]1Cc1ccccc1

26
C8H16ClN
H -0.51 -0.08 -3.20
H 1.25 -0.37 -1.47
H 1.23 -2.95 1.74
C -0.03 -0.25 0.24
C -0.60 1.68 -1.95
H -1.09 -0.49 0.48
C -0.73 0.18 -2.16
H -0.72 3.10 -0.31
C 0.60 -2.44 1.02
C 0.07 1.26 0.45
H 1.32 -1.26 3.13
H -0.32 -0.64 2.87
H 0.40 2.01 -2.24
C 0.21 -0.59 -1.23
H 0.85 -2.81 0.04
C -0.85 2.03 -0.49
H -0.45 -2.70 1.24
H -0.19 1.51 1.48
H 0.06 -1.66 -1.40
H 1.11 0.41 2.65
H -1.31 2.22 -2.58
Cl 1.76 1.83 0.25
N 0.85 -1.01 1.12
H -1.76 -0.13 -1.97
H -1.88 1.77 -0.22
C 0.72 -0.60 2.51
SMILES: CN(C)[C@@H]1CCCC[C@@H]1Cl

26
C8H16ClN
H -1.56 -0.12 -2.63
H -1.47 0.90 -1.19
H 1.96 -0.98 -0.84
H 0.84 1.84 -0.46
H -1.71 -1.42 -0.54
H 0.89 0.04 -2.92
C 1.50 -0.20 -0.22
H -2.36 -0.86 1.21
C 1.30 1.05 -1.07
C -1.60 -0.51 1.91
H 0.91 -0.06 2.80
C 0.39 0.75 -2.25
C -0.75 -1.06 -0.88
H 0.39 -1.72 0.82
H -1.26 -1.37 2.50
H 2.19 -0.02 0.60
H -0.20 1.31 2.92
H 2.26 1.42 -1.41
C 0.39 0.71 2.22
H -2.08 0.20 2.59
Cl -0.08 -2.45 -1.82
H 1.13 1.37 1.77
H 0.20 1.65 -2.83
N -0.51 0.16 1.22
C -0.93 0.15 -1.78
C 0.18 -0.77 0.31
SMILES: CN(C)[C@@H]1CCCC[C@H]1Cl

28
C8H18N2
H -0.68 -2.53 0.52
N 1.71 -1.51 0.87
H 2.01 -1.79 1.79
H 2.41 -0.90 0.47
C 1.47 1.97 -0.07
N 1.34 0.72 -0.80
H -1.33 1.09 -1.38
H -2.34 -1.12 -0.87
H -2.07 -0.28 2.05
H -3.25 0.16 -0.09
H 2.31 1.48 -2.49
C 1.38 0.98 -2.23
C -0.69 -1.73 1.27
H -1.15 1.41 0.34
H 2.43 2.42 -0.31
H 0.55 1.62 -2.58
C -2.04 -1.03 1.26
H 1.33 0.03 -2.77
C -1.16 0.61 -0.41
H 0.68 2.70 -0.31
C -2.29 -0.36 -0.08
C 0.45 -0.77 0.94
H -0.50 -2.20 2.24
H -2.84 -1.75 1.48
H 0.46 0.01 1.71
C 0.20 -0.10 -0.41
H 0.16 -0.91 -1.15
H 1.45 1.78 1.00
SMILES: CN(C)[C@@H]1CCCC[C@H]1N